**Reaction energies (computed, isolated molecules, 298.15 K, from a machine-learned potential, ±4 kJ/mol)**

reaction	heat of reaction (kJ/mol)	ΔG (kJ/mol)
CC(C)(C)COC(=O)c1cccc(O)c1 + chlorine (ClCl) ⇌ CC(C)(CCl)COC(=O)c1cccc(O)c1 + hydrogen chloride (Cl)	-119	-114
CC(C)(C)COC(=O)c1cccc(O)c1 + chlorine (ClCl) ⇌ CC(C)(C)COC(=O)c1cc(O)ccc1Cl + hydrogen chloride (Cl)	-100	-97
CC(C)(C)COC(=O)c1cccc(O)c1 + water (O) ⇌ CC(C)(C)CO + O=C(O)c1cccc(O)c1	22	14
CC(C)(C)COC(=O)c1cccc(O)c1 + chlorine (ClCl) ⇌ CC(C)(C)COC(=O)c1cc(O)cc(Cl)c1 + hydrogen chloride (Cl)	-121	-118
CC(C)(C)COC(=O)c1cccc(S)c1 + nitric acid (O[N+](=O)[O-]) ⇌ CC(C)(C)COC(=O)c1cc(S)ccc1[N+](=O)[O-] + water (O)	-101	-93
CC(C)(C)COC(=O)c1cccc(S)c1 + nitric acid (O[N+](=O)[O-]) ⇌ CC(C)(C)COC(=O)c1cc(S)cc([N+](=O)[O-])c1 + water (O)	-122	-115
CC(C)(C)COC(=O)c1cccc(S)c1 + chlorine (ClCl) ⇌ CC(C)(C)COC(=O)c1ccc(Cl)c(S)c1 + hydrogen chloride (Cl)	-122	-119
CC(C)(C)COC(=O)c1cccc(S)c1 + methane (C) ⇌ neopentane (CC(C)(C)C) + COC(=O)c1cccc(S)c1	23	19
CC(C)(C)COC(=O)c1cccc([N+](=O)[O-])c1 + nitric acid (O[N+](=O)[O-]) ⇌ CC(C)(C)COC(=O)c1ccc([N+](=O)[O-])c([N+](=O)[O-])c1 + water (O)	-77	-70
CC(C)(C)COC(=O)c1cccc([N+](=O)[O-])c1 + chlorine (ClCl) ⇌ CC(C)(C)COC(=O)c1cc([N+](=O)[O-])ccc1Cl + hydrogen chloride (Cl)	-98	-95
CC(C)(C)COC(=O)c1cccc([N+](=O)[O-])c1 + water (O) ⇌ CC(C)(C)CO + O=C(O)c1cccc([N+](=O)[O-])c1	24	16
CC(C)(C)COC(=O)c1cccc([N+](=O)[O-])c1 + methane (C) ⇌ neopentane (CC(C)(C)C) + COC(=O)c1cccc([N+](=O)[O-])c1	24	19
CC(C)(C)COC(=O)c1ccccc1 + water (O) ⇌ CC(C)(C)CO + benzoic acid (O=C(O)c1ccccc1)	22	14
CC(C)(C)COC(=O)c1ccccc1 + methane (C) ⇌ ethane (CC) + CC(C)COC(=O)c1ccccc1	23	18
CC(C)(C)COC(=O)c1ccccc1 + chlorine (ClCl) ⇌ CC(C)(CCl)COC(=O)c1ccccc1 + hydrogen chloride (Cl)	-120	-114
CC(C)(C)COC(=O)c1ccccc1 + chlorine (ClCl) ⇌ CC(C)(C)COC(=O)c1ccccc1Cl + hydrogen chloride (Cl)	-103	-99
CC(C)(C)c1cccc(C(=O)OCC(F)(F)F)c1 + water (O) ⇌ CC(C)(C)c1cccc(C(=O)O)c1 + OCC(F)(F)F	9	1
CC(C)(C)c1cccc(C(=O)OCC(F)(F)F)c1 + chlorine (ClCl) ⇌ CC(C)(CCl)c1cccc(C(=O)OCC(F)(F)F)c1 + hydrogen chloride (Cl)	-119	-115
CC(C)(C)c1cccc(C(=O)OCC(F)(F)F)c1 + methane (C) ⇌ CCOC(=O)c1cccc(C(C)(C)C)c1 + fluoroform (FC(F)F)	18	10
CC(C)(C)c1cccc(C(=O)OCC(F)(F)F)c1 + chlorine (ClCl) ⇌ CC(C)(C)c1cccc(C(=O)OC(Cl)C(F)(F)F)c1 + hydrogen chloride (Cl)	-108	-104
CC(C)(C)c1cccc(C(=O)OCC2CC2)c1 + chlorine (ClCl) ⇌ CC(C)(C)c1cccc(C(=O)OCC2CC2Cl)c1 + hydrogen chloride (Cl)	-118	-114
CC(C)(C)c1cccc(C(=O)OCC2CC2)c1 + nitric acid (O[N+](=O)[O-]) ⇌ CC(C)(C)c1cc(C(=O)OCC2CC2)cc([N+](=O)[O-])c1 + water (O)	-128	-122
CC(C)(C)c1cccc(C(=O)OCC2CC2)c1 + chlorine (ClCl) ⇌ CC(C)(C)c1ccc(Cl)c(C(=O)OCC2CC2)c1 + hydrogen chloride (Cl)	-102	-101
CC(C)(C)c1cccc(C(=O)OCC2CC2)c1 + water (O) ⇌ CC(C)(C)c1cccc(C(=O)O)c1 + hydroxymethylcyclopropane (OCC1CC1)	18	9
CC(C)(C)c1cccc(C(=O)OCCN)c1 + chlorine (ClCl) ⇌ CC(C)(C)c1cc(Cl)cc(C(=O)OCCN)c1 + hydrogen chloride (Cl)	-123	-120
CC(C)(C)c1cccc(C(=O)OCCN)c1 + nitric acid (O[N+](=O)[O-]) ⇌ CC(C)(C)c1cccc(C(=O)OCCN)c1[N+](=O)[O-] + water (O)	-88	-78
CC(C)(C)c1cccc(C(=O)OCCN)c1 + nitric acid (O[N+](=O)[O-]) ⇌ CC(C)(C)c1cc(C(=O)OCCN)ccc1[N+](=O)[O-] + water (O)	-96	-88
CC(C)(C)c1cccc(C(=O)OCCN)c1 + water (O) ⇌ CC(C)(C)c1cccc(C(=O)O)c1 + ethanolamine (NCCO)	11	6
CC(C)(C)c1cccc(C(=O)OCCO)c1 + methane (C) ⇌ ethanol (CCO) + COC(=O)c1cccc(C(C)(C)C)c1	24	12
CC(C)(C)c1cccc(C(=O)OCCO)c1 + chlorine (ClCl) ⇌ CC(C)(C)c1cccc(C(=O)OCCO)c1Cl + hydrogen chloride (Cl)	-84	-81
CC(C)(C)c1cccc(C(=O)OCCO)c1 + nitric acid (O[N+](=O)[O-]) ⇌ CC(C)(C)c1cc(C(=O)OCCO)ccc1[N+](=O)[O-] + water (O)	-95	-88
CC(C)(C)c1cccc(C(=O)OCCO)c1 + nitric acid (O[N+](=O)[O-]) ⇌ CC(C)(C)c1ccc([N+](=O)[O-])c(C(=O)OCCO)c1 + water (O)	-107	-100